**Geometry and vibrations of CBOc1ccccc1, C7H9BO, calculated (gas phase, Å, at the energy minimum)**

18
CBOc1ccccc1
C 0.8597 -3.0897 -1.5109
B 0.8651 -1.6402 -0.9387
O -0.2933 -1.1365 -0.4378
C -0.3739 0.1164 0.1286
C -1.3889 0.9593 -0.3034
C -1.5238 2.2148 0.2757
C -0.6554 2.6221 1.2833
C 0.3521 1.7653 1.7107
C 0.4966 0.5063 1.1374
H 1.1919 -3.0876 -2.5515
H -0.1159 -3.5677 -1.4540
H 1.5836 -3.7065 -0.9727
H 1.8414 -0.9496 -0.9264
H -2.0574 0.6222 -1.0821
H -2.3108 2.8746 -0.0602
H -0.7671 3.5969 1.7346
H 1.0276 2.0715 2.4965
H 1.2688 -0.1718 1.4709

Vibrational wavenumbers, cm⁻¹: 62, 106, 107, 131, 272, 333, 419, 427, 514, 578, 624, 688, 704, 753, 780, 839, 864, 916, 980, 994, 1000, 1020, 1040, 1044, 1094, 1129, 1171, 1185, 1258, 1318, 1327, 1350, 1387, 1471, 1476, 1490, 1531, 1642, 1649, 2595, 3028, 3089, 3133, 3187, 3194, 3204, 3209, 3216
Zero-point energy: 90.8 kcal/mol
Entropy at 298.15 K (vibrations below 60 cm^-1 counted as 60): 384.0 J/(mol K)
Rotational constants (GHz): 4.987, 0.910, 0.788